**Calculated isomers (gas phase, 298.15 K, ±1 kJ/mol)**

C17H20N2O2S:

isomer: enthalpy above the lowest of these (kJ/mol)
- C=C[C@@H](c1ncco1)[C@@H]1C[C@H](N(C)c2ccccc2)OCS1: 0.0
- C=C[C@@H](c1ncco1)[C@H]1C[C@@H](N(C)c2ccccc2)OCS1: 1.7
- C=C[C@@H](c1ncco1)[C@H]1C[C@H](N(C)c2ccccc2)OCS1: 3.3
- C=C[C@@H](c1ncco1)[C@@H]1C[C@@H](N(C)c2ccccc2)OCS1: 3.7

C9H10O3:

- COc1ccc([C@@H]2O[C@@H]2O)cc1: 0.0
- COc1ccc([C@@H]2O[C@H]2O)cc1: 4.6

C11H9BrN2:

- Brc1cccn1/C=C/c1cccnc1: 0.0
- Brc1cccn1/C=C\c1cccnc1: 7.6

C13H17NO:

- C=C[C@@H](N/C=C/C)c1ccc(OC)cc1: 0.0
- C=C[C@@H](N/C=C\C)c1ccc(OC)cc1: 2.8